# Geometry, calculated (gas phase, Å, at the energy minimum)

## CS[C@H]1CCC[C@H](c2ccccc2)C1, C13H18S

32
CS[C@H]1CCC[C@H](c2ccccc2)C1
C 0.634 0.047 1.618
H -2.335 1.558 1.411
H -2.262 -1.115 -1.029
C 3.386 0.262 1.417
H -0.343 -1.211 3.072
C -0.583 0.210 -1.265
C 0.043 -1.412 -3.483
C -1.807 -0.504 1.646
C -2.088 0.712 0.764
C -0.888 1.129 -0.092
H -1.670 -1.394 1.030
H -2.668 -0.695 2.289
H -0.717 0.502 3.216
H -1.115 2.110 -0.522
H 0.127 2.118 1.536
C -1.382 -0.880 -1.610
C -1.071 -1.686 -2.703
C 0.840 -0.317 -3.165
H 1.155 1.333 -1.850
H 0.285 -2.038 -4.331
H 1.704 -0.080 -3.771
H -2.964 0.539 0.138
C -0.557 -0.309 2.499
H 3.328 1.162 0.808
S 2.096 0.219 2.673
C 0.527 0.480 -2.072
C 0.333 1.313 0.825
H 0.830 -0.780 0.929
H -1.706 -2.528 -2.941
H 1.203 1.618 0.245
H 4.338 0.256 1.942
H 3.327 -0.620 0.781

Rotational constants (GHz): 0.904, 0.429, 0.338

## CS[C@H]1CCC[C@@H](c2ccccc2)C1, C13H18S

32
CS[C@H]1CCC[C@@H](c2ccccc2)C1
H -2.355 0.471 0.677
C -0.536 2.250 -1.550
H 0.935 -2.407 -1.814
C 0.662 -2.768 0.287
C -0.788 -1.302 -1.160
C -2.479 3.492 -0.850
H -3.090 4.382 -0.894
H -0.314 -0.454 1.436
H -0.160 -2.980 0.978
C 1.411 -1.535 0.781
H 3.893 -0.475 1.850
C 0.104 -2.537 -1.114
H -3.743 2.495 0.571
C 3.170 -0.506 2.663
H 1.058 0.582 1.075
C -2.844 2.431 -0.027
C -0.037 -0.061 -0.672
S 2.038 -1.889 2.445
H 1.326 -3.632 0.301
H -0.451 -3.417 -1.443
C -1.321 3.399 -1.611
C 0.514 -0.303 0.739
H 0.366 2.184 -2.145
H 2.643 0.444 2.727
H 2.283 -1.372 0.139
H -1.161 -1.132 -2.171
C -0.891 1.180 -0.730
H -1.662 -1.462 -0.522
H 3.698 -0.677 3.598
H -1.026 4.217 -2.253
C -2.057 1.287 0.031
H 0.817 0.095 -1.342

Rotational constants (GHz): 1.114, 0.311, 0.274

## COc1cscc1Cc1ccccc1, C12H12OS

26
COc1cscc1Cc1ccccc1
C 0.421 3.551 -0.981
C -1.301 -3.390 2.488
H 1.889 4.265 -2.377
C 0.799 1.341 -0.069
C 1.963 1.249 -0.831
C -1.016 -1.984 0.646
H 2.563 0.350 -0.775
H -2.390 -3.373 2.405
O -0.740 -2.205 1.955
H -1.014 -3.424 3.533
H 3.262 2.208 -2.241
C 0.032 2.502 -0.155
C -0.490 -0.804 0.032
S -1.821 -2.060 -1.765
C -0.858 -0.731 -1.279
H -0.604 0.044 -1.982
C 1.584 3.449 -1.737
C 2.355 2.295 -1.659
C -1.757 -2.762 -0.200
H -2.258 -3.692 0.003
H -0.914 -4.268 1.969
H -0.875 2.581 0.429
H 1.220 -0.330 1.199
C 0.352 0.188 0.785
H -0.218 0.554 1.641
H -0.183 4.446 -1.034

Rotational constants (GHz): 1.246, 0.333, 0.290

## CCOc1nc(S)c2nc(C(N)=O)ncc2n1, C9H9N5O2S

26
CCOc1nc(S)c2nc(C(N)=O)ncc2n1
H 2.991 -4.667 -2.866
H -1.429 3.364 -0.302
O 1.469 -4.868 -0.865
H -1.555 4.699 2.456
H -0.749 -3.338 1.641
C 1.172 -0.253 -1.446
H -2.931 4.476 1.371
C -0.950 -1.098 1.440
N 2.597 -3.810 -2.529
C 1.233 -2.499 -1.056
C -0.985 1.143 1.023
H 2.792 -2.932 -2.972
C 1.770 -3.857 -1.462
C -1.139 3.475 0.742
H -1.607 5.551 0.908
N -0.177 1.141 -0.008
S -1.463 -2.466 2.374
C -0.049 -1.258 0.326
C -1.854 4.619 1.413
H -0.057 3.587 0.779
O -1.507 2.283 1.455
N -1.401 0.082 1.771
C 0.292 -0.087 -0.353
N 0.422 -2.468 -0.024
N 1.634 -1.433 -1.793
H 1.480 0.612 -2.022

Rotational constants (GHz): 0.828, 0.238, 0.185

## COC(=O)C/C=C\c1cccc(CO)c1, C12H14O3

29
COC(=O)C/C=C\c1cccc(CO)c1
C -2.251 1.620 -0.274
C 2.540 1.120 -0.793
C 2.729 -0.218 -0.124
H 1.492 2.724 -1.576
H -2.845 -2.300 -1.175
H -0.745 3.145 -0.391
C -1.555 -0.611 -0.881
C 0.224 -0.065 2.572
C -2.537 0.266 -0.426
O 1.215 -1.801 0.870
O -1.562 -2.702 0.323
H 3.656 -0.181 0.452
H 0.462 -0.789 -1.565
H -1.179 -2.546 -1.713
H -0.642 -2.533 0.563
H 3.463 1.647 -1.001
H -0.667 -0.295 1.993
H 2.853 -1.017 -0.855
C -0.289 -0.112 -1.179
C -0.974 2.098 -0.538
H -3.522 -0.114 -0.188
H 0.065 0.812 3.188
H 0.496 -0.923 3.181
C 0.034 1.229 -0.968
O 1.300 0.283 1.688
C -1.803 -2.094 -0.936
H -3.021 2.299 0.064
C 1.660 -0.676 0.841
C 1.403 1.731 -1.150

Rotational constants (GHz): 0.766, 0.602, 0.462